## Vibrations (computed, isolated molecules, harmonic)

### COC/C=C\C=C\C=O, C7H10O2

Harmonic vibrations (cm^-1): 19, 81, 99, 114, 149, 199, 244, 262, 333, 407, 416, 493, 545, 658, 763, 868, 945, 976, 991, 1013, 1028, 1029, 1122, 1150, 1175, 1186, 1219, 1243, 1280, 1312, 1333, 1382, 1410, 1449, 1478, 1498, 1502, 1518, 1641, 1694, 1744, 2920, 2998, 3025, 3060, 3093, 3147, 3154, 3163, 3175, 3183
Zero-point energy: 4.270 eV
Entropy at 298.15 K (vibrations below 60 cm^-1 counted as 60): 417.5 J/(mol K)
Rotational constants (GHz): 4.001, 0.564, 0.527

### N#CC/C=C\C=C\C=O, C7H7NO

Harmonic vibrations (cm^-1): 19, 78, 107, 132, 183, 253, 261, 352, 409, 428, 498, 558, 650, 753, 864, 926, 951, 981, 1005, 1012, 1023, 1120, 1165, 1219, 1256, 1292, 1316, 1341, 1409, 1446, 1476, 1645, 1699, 1746, 2299, 2923, 3063, 3127, 3157, 3168, 3186, 3188
Zero-point energy: 3.328 eV
Entropy at 298.15 K (vibrations below 60 cm^-1 counted as 60): 403.2 J/(mol K)
Rotational constants (GHz): 4.635, 0.540, 0.506

### O=C/C=C/C=C/B(O)O, C5H7BO3

Harmonic vibrations (cm^-1): 46, 74, 84, 143, 181, 213, 288, 332, 368, 467, 510, 532, 564, 600, 650, 814, 847, 894, 985, 1010, 1014, 1032, 1041, 1125, 1161, 1205, 1283, 1318, 1333, 1382, 1421, 1436, 1636, 1682, 1743, 2924, 3118, 3137, 3163, 3186, 3864, 3897
Zero-point energy: 3.267 eV
Entropy at 298.15 K (vibrations below 60 cm^-1 counted as 60): 409.7 J/(mol K)
Rotational constants (GHz): 7.739, 0.460, 0.434

### O=C/C=C\C=C/B(O)O, C5H7BO3

Harmonic vibrations (cm^-1): 32, 48, 118, 128, 189, 257, 286, 363, 390, 452, 516, 571, 582, 649, 732, 772, 783, 845, 997, 1005, 1013, 1015, 1043, 1047, 1142, 1229, 1283, 1320, 1382, 1427, 1447, 1477, 1611, 1671, 1732, 2970, 3117, 3172, 3185, 3210, 3849, 3898
Zero-point energy: 3.283 eV
Entropy at 298.15 K (vibrations below 60 cm^-1 counted as 60): 405.6 J/(mol K)
Rotational constants (GHz): 6.136, 0.573, 0.524